**Deprotonation enthalpies of CCNC(=O)CBr (computed, isolated molecules, 298.15 K, ±0.4 kcal/mol)**

| ion formed | atom | deprotonation enthalpy (kcal/mol) |
| --- | --- | --- |
| CC[N-]C(=O)CBr | N | 353.8 |
| CCNC(=O)[CH-]Br | C | 366.6 |